Calculated positions (Å), displacements from the relaxed shape (Å), forces (kJ/mol/Å, ±0.9) and work on the way back, half of force times distance (kJ/mol), a distorted molecule. Atoms in the order of the SMILES, hydrogens last

# C=CC[C@H]1CC[C@H](N(C)C)C1=O

atom  x (Å)   y (Å)   z (Å)   dx (Å)  dy (Å)  dz (Å)  Fx (kJ/mol/Å)  Fy (kJ/mol/Å)  Fz (kJ/mol/Å)  work (kJ/mol)
C1    -1.207  -2.856  -3.276  0.011   0.013   -0.014  -42.5          -79.4          -11.4          0.7
C2    -1.574  -1.731  -2.702  0.007   -0.017  0.004   -27.0          161.9          61.0           1.3
C3    -0.611  -0.653  -2.252  0.016   0.000   0.006   20.8           -168.2         57.9           -0.3
C4    -0.734  -0.409  -0.742  -0.031  0.005   0.013   185.6          -73.3          -32.3          3.3
C5    -0.268  -1.561  0.149   -0.006  0.007   0.000   53.1           -43.2          36.2           0.3
C6    0.154   -0.856  1.474   0.042   0.026   0.009   -194.2         -75.7          -33.2          5.2
C7    0.885   0.354   1.000   0.017   -0.016  -0.016  109.2          67.6           44.6           0.0
N8    1.007   1.437   1.986   -0.004  0.026   -0.028  39.4           -132.5         -21.0          1.5
C9    2.100   2.317   1.688   -0.011  -0.004  -0.036  82.7           -38.3          187.9          3.8
C10   -0.203  2.153   2.269   0.012   -0.001  0.011   -75.4          4.5            -171.9         1.4
C11   0.187   0.716   -0.282  0.019   -0.033  0.016   -86.7          113.3          -140.2         3.8
O12   0.272   1.772   -0.891  -0.008  -0.034  -0.017  26.1           -54.9          62.4           -0.3
H13   -0.181  -3.109  -3.437  -0.006  -0.008  0.000   45.4           1.6            -7.8           0.1
H14   -1.938  -3.595  -3.555  0.010   0.010   0.009   -10.3          -11.0          -13.1          0.2
H15   -2.630  -1.461  -2.517  0.005   0.052   0.026   49.2           -48.2          -20.8          1.4
H16   0.417   -0.937  -2.551  0.024   0.001   -0.026  -35.3          9.5            39.3           0.9
H17   -0.827  0.242   -2.744  0.014   -0.050  0.018   -38.1          148.4          -79.7          4.7
H18   -1.732  -0.147  -0.484  -0.004  -0.018  0.003   -93.5          31.9           18.4           0.1
H19   0.635   -2.073  -0.264  0.018   -0.023  0.022   -54.9          45.6           0.0            1.0
H20   -1.017  -2.342  0.272   0.011   -0.011  0.009   -0.9           10.4           13.8           0.0
H21   -0.769  -0.591  2.038   0.023   0.006   0.033   52.4           5.1            -37.4          0.0
H22   0.697   -1.511  2.110   -0.015  -0.009  -0.016  68.7           -34.6          48.3           0.7
H23   1.917   0.035   0.696   0.040   -0.022  -0.027  -60.6          31.4           30.2           2.0
H24   1.959   2.911   0.841   0.019   -0.015  0.014   -25.6          99.3           -145.7         2.0
H25   3.027   1.753   1.598   0.000   0.006   0.007   -4.1           -15.3          -20.4          0.1
H26   2.261   2.956   2.564   0.014   -0.030  -0.011  -11.6          13.2           -17.3          0.2
H27   -1.025  1.458   2.471   0.006   -0.013  -0.017  17.6           17.1           8.7            0.1
H28   -0.505  2.790   1.386   0.006   0.007   -0.022  6.7            -32.9          75.9           0.9
H29   -0.043  2.782   3.112   0.024   -0.014  -0.013  3.6            46.7           67.5           0.7

Sum of the work: 35.9 kJ/mol. Energy above the relaxed shape: 35.2 kJ/mol